# Conformers (computed, isolated molecules, atoms numbered as in the SMILES, hydrogens last, from a machine-learned potential, ±0.4 kJ/mol)

## O=C[C@@H]1CSCc2cccc(NO)c21

conformer,shape,energy above the lowest (kJ/mol)
1,O1-C2-C3-C4 -145°; C10-C11-N12-O13 -14°; C11-N12-O13-H25 120°; hydrogen bond N12-H···O1 1.98 Å,0.0
2,O1-C2-C3-C4 -147°; C10-C11-N12-O13 -14°; C11-N12-O13-H25 -63°; hydrogen bond N12-H···O1 1.97 Å,8.7
3,O1-C2-C3-C4 -134°; C10-C11-N12-O13 -15°; C11-N12-O13-H25 120°; hydrogen bond N12-H···O1 2.02 Å,8.8
4,O1-C2-C3-C4 -135°; C10-C11-N12-O13 89°; C11-N12-O13-H25 111°; hydrogen bond O13-H···O1 1.93 Å,13.8
5,O1-C2-C3-C4 144°; C10-C11-N12-O13 -126°; C11-N12-O13-H25 31°; hydrogen bond O13-H···O1 2.18 Å,17.2

## O=C[C@@H]1CSc2ccccc21

conformer,shape,energy above the lowest (kJ/mol)
1,O1-C2-C3-C4 -15°,0.0
2,O1-C2-C3-C4 -5°,5.2
3,O1-C2-C3-C4 124°,9.2

19
O=C[C@@H]1CSc2ccccc21 conformer 1, 0.0 kJ/mol
O 0.38 -3.36 -0.39
C 0.78 -2.31 0.03
C -0.06 -1.32 0.83
C -1.55 -1.62 0.72
S -2.17 -0.69 -0.71
C -0.88 0.48 -0.57
C -0.81 1.71 -1.22
C 0.30 2.52 -1.00
C 1.33 2.12 -0.15
C 1.25 0.89 0.49
C 0.15 0.07 0.28
H 1.83 -1.98 -0.14
H 0.29 -1.39 1.86
H -1.73 -2.68 0.56
H -2.08 -1.29 1.61
H -1.61 2.03 -1.87
H 0.36 3.48 -1.50
H 2.18 2.76 0.01
H 2.05 0.57 1.15

19
O=C[C@@H]1CSc2ccccc21 conformer 2, 5.2 kJ/mol
O 1.31 -2.85 -1.48
C 1.46 -1.68 -1.25
C 1.13 -1.03 0.08
C 0.49 -2.01 1.06
S -0.45 -1.01 2.25
C -0.68 0.25 1.05
C -1.59 1.30 1.14
C -1.63 2.25 0.12
C -0.77 2.15 -0.97
C 0.15 1.10 -1.05
C 0.19 0.14 -0.04
H 1.85 -1.00 -2.02
H 2.08 -0.66 0.49
H 1.22 -2.61 1.60
H -0.19 -2.68 0.53
H -2.26 1.37 1.98
H -2.33 3.06 0.17
H -0.80 2.89 -1.76
H 0.82 1.04 -1.90

19
O=C[C@@H]1CSc2ccccc21 conformer 3, 9.2 kJ/mol
O -2.52 1.05 -1.17
C -2.10 -0.03 -1.52
C -0.78 -0.63 -1.13
C -1.01 -2.01 -0.49
S 0.52 -2.40 0.41
C 0.83 -0.68 0.67
C 1.74 -0.16 1.58
C 1.90 1.22 1.64
C 1.16 2.05 0.81
C 0.26 1.52 -0.10
C 0.09 0.15 -0.17
H -2.71 -0.67 -2.18
H -0.22 -0.79 -2.07
H -1.21 -2.79 -1.21
H -1.83 -1.96 0.23
H 2.31 -0.81 2.23
H 2.60 1.64 2.35
H 1.29 3.13 0.87
H -0.32 2.17 -0.74

## O=C[C@@H]1Cc2ccc(/C=N/O)cc2C[C@@H]1S

conformer,shape,energy above the lowest (kJ/mol)
1,O1-C2-C3-C4 -13°; C7-C8-C9-N10 1°; C9-N10-O11-H24 -180°; C14-C15-S16-H29 -52°,0.0
2,O1-C2-C3-C4 -12°; C7-C8-C9-N10 179°; C9-N10-O11-H24 -180°; C14-C15-S16-H29 -52°,0.2
3,O1-C2-C3-C4 133°; C7-C8-C9-N10 2°; C9-N10-O11-H24 -180°; C14-C15-S16-H29 169°,0.2
4,O1-C2-C3-C4 133°; C7-C8-C9-N10 179°; C9-N10-O11-H24 -180°; C14-C15-S16-H29 170°,0.7
5,O1-C2-C3-C4 131°; C7-C8-C9-N10 1°; C9-N10-O11-H24 -180°; C14-C15-S16-H29 -61°,1.5

## O=C[C@@H]1Cc2ccc(/C=N/O)cc2C[C@H]1S

conformer,shape,energy above the lowest (kJ/mol)
1,O1-C2-C3-C4 103°; C7-C8-C9-N10 0°; C9-N10-O11-H24 180°; C14-C15-S16-H29 -169°,0.0
2,O1-C2-C3-C4 138°; C7-C8-C9-N10 0°; C9-N10-O11-H24 180°; C14-C15-S16-H29 50°,0.1
3,O1-C2-C3-C4 102°; C7-C8-C9-N10 180°; C9-N10-O11-H24 -180°; C14-C15-S16-H29 -169°,0.4
4,O1-C2-C3-C4 -98°; C7-C8-C9-N10 -177°; C9-N10-O11-H24 -179°; C14-C15-S16-H29 66°,2.3
5,O1-C2-C3-C4 140°; C7-C8-C9-N10 -1°; C9-N10-O11-H24 -180°; C14-C15-S16-H29 -64°,4.5

## O=C[C@@H]1Cc2ccc(/C=N\O)cc2C[C@@H]1S

conformer,shape,energy above the lowest (kJ/mol)
1,O1-C2-C3-C4 -12°; C7-C8-C9-N10 -179°; C9-N10-O11-H24 180°; C14-C15-S16-H29 -52°,0.0
2,O1-C2-C3-C4 133°; C7-C8-C9-N10 180°; C9-N10-O11-H24 180°; C14-C15-S16-H29 170°,0.5
3,O1-C2-C3-C4 -11°; C7-C8-C9-N10 0°; C9-N10-O11-H24 180°; C14-C15-S16-H29 -52°,0.6
4,O1-C2-C3-C4 133°; C7-C8-C9-N10 2°; C9-N10-O11-H24 180°; C14-C15-S16-H29 170°,0.8
5,O1-C2-C3-C4 129°; C7-C8-C9-N10 179°; C9-N10-O11-H24 180°; C14-C15-S16-H29 -61°,2.4

## O=C[C@@H]1Cc2ccccc2S1

conformer,shape,energy above the lowest (kJ/mol)
1,O1-C2-C3-C4 -6°,0.0
2,O1-C2-C3-C4 -121°,3.2
3,O1-C2-C3-C4 -124°,6.1
4,O1-C2-C3-C4 -7°,9.1
5,O1-C2-C3-C4 120°,13.6

19
O=C[C@@H]1Cc2ccccc2S1 conformer 1, 0.0 kJ/mol
O 1.36 -1.62 2.14
C 2.08 -0.78 1.67
C 1.63 0.62 1.31
C 0.12 0.81 1.47
C -0.49 0.31 0.19
C -1.81 -0.09 -0.01
C -2.23 -0.49 -1.27
C -1.34 -0.49 -2.34
C -0.02 -0.10 -2.16
C 0.39 0.30 -0.89
S 2.01 0.85 -0.46
H 3.14 -0.99 1.45
H 2.22 1.34 1.87
H -0.24 0.26 2.33
H -0.10 1.87 1.60
H -2.50 -0.09 0.83
H -3.25 -0.81 -1.42
H -1.67 -0.81 -3.32
H 0.68 -0.11 -2.99

19
O=C[C@@H]1Cc2ccccc2S1 conformer 2, 3.2 kJ/mol
O 1.08 3.05 2.32
C 0.75 2.23 1.50
C -0.47 1.35 1.67
C -0.10 -0.14 1.66
C -0.02 -0.56 0.21
C 0.64 -1.66 -0.31
C 0.55 -1.94 -1.67
C -0.19 -1.11 -2.51
C -0.86 -0.00 -2.00
C -0.76 0.26 -0.64
S -1.53 1.61 0.20
H 1.32 2.07 0.57
H -1.01 1.65 2.56
H -0.88 -0.71 2.17
H 0.84 -0.31 2.19
H 1.22 -2.30 0.34
H 1.08 -2.79 -2.08
H -0.25 -1.33 -3.56
H -1.42 0.65 -2.65

19
O=C[C@@H]1Cc2ccccc2S1 conformer 3, 6.1 kJ/mol
O 1.44 -4.16 -0.20
C 0.59 -3.30 -0.19
C 0.89 -1.82 -0.24
C 0.25 -1.07 0.94
C -0.06 0.32 0.46
C -0.26 1.44 1.24
C -0.61 2.65 0.63
C -0.76 2.72 -0.75
C -0.55 1.59 -1.54
C -0.20 0.40 -0.93
S 0.13 -1.12 -1.75
H -0.48 -3.55 -0.14
H 1.97 -1.67 -0.28
H 0.92 -1.09 1.80
H -0.68 -1.57 1.22
H -0.15 1.39 2.32
H -0.76 3.53 1.24
H -1.03 3.65 -1.21
H -0.65 1.65 -2.62

19
O=C[C@@H]1Cc2ccccc2S1 conformer 4, 9.1 kJ/mol
O -2.70 -2.89 0.30
C -2.63 -1.89 0.96
C -1.82 -0.68 0.56
C -0.95 -0.88 -0.68
C 0.23 0.05 -0.52
C 1.07 0.50 -1.52
C 2.16 1.31 -1.19
C 2.40 1.66 0.13
C 1.56 1.21 1.15
C 0.48 0.41 0.81
S -0.69 -0.25 1.94
H -3.18 -1.80 1.91
H -2.50 0.16 0.43
H -1.51 -0.69 -1.59
H -0.61 -1.92 -0.71
H 0.89 0.23 -2.55
H 2.81 1.67 -1.97
H 3.25 2.29 0.38
H 1.74 1.49 2.17